# Conformers of NC(=O)CC1CC1 (calculated, isolated molecules, atoms numbered as in the SMILES, hydrogens last, ±0.1 kcal/mol)

{"conformer": "1", "shape": "H8-N1-C2-O3 -177°; N1-C2-C4-C5 -135°; C2-C4-C5-C6 88°", "delta_e_kcal_per_mol": 0.00}
{"conformer": "2", "shape": "H8-N1-C2-O3 175°; N1-C2-C4-C5 -144°; C2-C4-C5-C6 156°", "delta_e_kcal_per_mol": 0.01}
{"conformer": "3", "shape": "H8-N1-C2-O3 -4°; N1-C2-C4-C5 -105°; C2-C4-C5-C6 31°", "delta_e_kcal_per_mol": 0.48}